Geometry (computed, isolated molecules, Å, at the energy minimum):

CC#C[C@@H](O)/C=C\C(=O)C(=O)OC, C9H10O4:

Rotational constants (GHz): 0.952, 0.722, 0.648

23
CC#C[C@@H](O)/C=C\C(=O)C(=O)OC C9H10O4
C -2.151 0.446 1.766
C -1.400 0.920 0.609
C -0.761 1.279 -0.350
C -0.016 1.692 -1.551
O 1.275 2.199 -1.265
C 0.071 0.592 -2.585
C 0.072 -0.727 -2.376
C -0.033 -1.446 -1.079
O -0.725 -2.428 -0.945
C 0.895 -1.009 0.063
O 1.884 -0.335 -0.110
O 0.517 -1.510 1.226
C 1.338 -1.110 2.333
H -3.205 0.697 1.667
H -1.777 0.901 2.681
H -2.059 -0.636 1.852
H -0.553 2.527 -2.000
H 1.786 1.458 -0.914
H 0.159 0.942 -3.606
H 0.100 -1.396 -3.227
H 1.330 -0.026 2.424
H 0.895 -1.577 3.204
H 2.359 -1.452 2.186

CO[C@@H]1C[C@@H]2CCC[C@]2(N[C@H]2CCNC2)C1, C13H24N2O:

Rotational constants (GHz): 0.708, 0.358, 0.271

40
CO[C@@H]1C[C@@H]2CCC[C@]2(N[C@H]2CCNC2)C1 C13H24N2O
C -2.888 -0.904 -2.787
O -2.964 -1.432 -1.482
C -1.730 -1.372 -0.801
C -1.828 -2.115 0.517
C -0.623 -1.623 1.325
C -0.927 -1.379 2.808
C -1.372 0.082 2.852
C -0.376 0.757 1.913
C -0.247 -0.220 0.726
N 1.086 -0.303 0.116
C 1.773 0.952 -0.163
C 3.270 0.704 -0.393
C 3.688 1.740 -1.461
N 2.491 2.527 -1.801
C 1.364 1.662 -1.460
C -1.309 0.027 -0.356
H -2.123 -1.420 -3.376
H -3.858 -1.055 -3.252
H -2.660 0.165 -2.779
H -0.941 -1.807 -1.428
H -1.852 -3.196 0.399
H -2.762 -1.809 0.997
H 0.212 -2.311 1.191
H -0.021 -1.497 3.407
H -1.672 -2.074 3.196
H -2.387 0.177 2.458
H -1.369 0.506 3.855
H -0.676 1.759 1.606
H 0.591 0.837 2.420
H 1.674 -0.852 0.732
H 1.655 1.676 0.656
H 3.402 -0.312 -0.766
H 3.841 0.802 0.530
H 4.041 1.235 -2.360
H 4.483 2.402 -1.124
H 2.457 3.343 -1.204
H 0.453 2.252 -1.379
H 1.228 0.914 -2.246
H -2.188 0.513 0.078
H -0.937 0.651 -1.164

CC#CC[C@@](N)(O)[N+](=O)[O-], C5H8N2O3:

Rotational constants (GHz): 2.114, 0.896, 0.803

18
CC#CC[C@@](N)(O)[N+](=O)[O-] C5H8N2O3
C 0.072 1.356 3.139
C 0.293 1.099 1.719
C 0.478 0.903 0.544
C 0.670 0.611 -0.872
C 0.190 -0.792 -1.249
N 0.372 -1.033 -2.624
O 0.782 -1.801 -0.542
N -1.350 -0.808 -0.868
O -2.091 -0.169 -1.595
O -1.683 -1.419 0.132
H -0.960 1.144 3.410
H 0.723 0.731 3.748
H 0.281 2.397 3.374
H 0.145 1.340 -1.490
H 1.727 0.637 -1.135
H -0.183 -0.402 -3.183
H 0.143 -1.990 -2.852
H 0.392 -1.804 0.342

C#C[C@@H](F)Cc1cccs1, C8H7FS:

Rotational constants (GHz): 2.137, 0.738, 0.609

17
C#C[C@@H](F)Cc1cccs1 C8H7FS
C 0.361 -0.644 2.908
C 0.281 -1.237 1.863
C 0.167 -1.933 0.583
F -0.307 -3.220 0.802
C -0.789 -1.238 -0.383
C -0.291 0.104 -0.812
C -0.564 1.324 -0.259
C 0.128 2.391 -0.894
C 0.921 1.960 -1.919
S 0.823 0.263 -2.114
H 0.440 -0.130 3.833
H 1.154 -2.028 0.128
H -1.756 -1.133 0.107
H -0.916 -1.899 -1.239
H -1.235 1.448 0.578
H 0.039 3.427 -0.609
H 1.544 2.546 -2.572

CS(=O)(=O)C(O)(O)COC(F)(F)F, C4H7F3O5S:

Rotational constants (GHz): 1.280, 0.448, 0.413

20
CS(=O)(=O)C(O)(O)COC(F)(F)F C4H7F3O5S
C 2.133 -0.154 -0.945
S 0.721 0.817 -1.338
O 1.151 2.136 -1.724
O -0.151 0.068 -2.191
C -0.151 1.113 0.264
O 0.858 1.164 1.225
O -0.824 2.306 0.125
C -1.195 0.051 0.540
O -0.493 -1.176 0.744
C -1.275 -2.265 0.810
F -2.174 -2.179 1.795
F -1.954 -2.479 -0.316
F -0.500 -3.309 1.038
H 1.795 -1.084 -0.498
H 2.624 -0.335 -1.899
H 2.771 0.407 -0.272
H 0.541 1.731 1.935
H -0.267 2.888 -0.418
H -1.745 0.327 1.439
H -1.865 -0.026 -0.313

CS(=O)(=O)[C@@H]1CC[C@H]1C1CC1, C8H14O2S:

Rotational constants (GHz): 1.541, 0.727, 0.569

25
CS(=O)(=O)[C@@H]1CC[C@H]1C1CC1 C8H14O2S
C 0.474 -0.464 -2.649
S -1.138 -0.402 -1.929
O -1.933 -1.437 -2.527
O -1.591 0.961 -1.976
C -0.865 -0.835 -0.236
C -2.136 -0.860 0.639
C -1.282 -0.267 1.782
C -0.263 0.220 0.724
C 1.196 0.176 1.037
C 1.816 1.340 1.757
C 2.149 1.090 0.312
H 0.838 -1.487 -2.614
H 1.133 0.210 -2.110
H 0.353 -0.139 -3.680
H -0.328 -1.783 -0.217
H -2.610 -1.824 0.787
H -2.866 -0.142 0.271
H -0.848 -1.053 2.400
H -1.738 0.484 2.421
H -0.550 1.212 0.369
H 1.579 -0.803 1.302
H 2.575 1.138 2.496
H 1.173 2.179 1.979
H 3.135 0.720 0.076
H 1.727 1.770 -0.414